Relaxed molecules: calculated positions (Å); atoms in the order of the SMILES, hydrogens last

**Nc1ccc(C2=CCC[C@@H]2Cl)cc1**

atom x y z
N1 -4.356 -1.010 0.915
C2 -3.042 -0.645 0.618
C3 -2.312 -1.328 -0.353
C4 -0.984 -1.004 -0.597
C5 -0.340 0.010 0.114
C6 1.066 0.341 -0.139
C7 1.755 1.417 0.277
C8 3.181 1.405 -0.192
C9 3.368 -0.050 -0.637
C10 1.961 -0.527 -0.981
Cl11 1.610 -0.242 -2.743
C12 -1.081 0.686 1.092
C13 -2.405 0.368 1.341
H14 -4.911 -0.272 1.314
H15 -4.839 -1.465 0.160
H16 -2.786 -2.118 -0.921
H17 -0.453 -1.539 -1.372
H18 1.335 2.233 0.847
H19 3.317 2.101 -1.024
H20 3.886 1.693 0.588
H21 3.718 -0.643 0.208
H22 4.062 -0.180 -1.464
H23 1.812 -1.594 -0.843
H24 -0.612 1.464 1.678
H25 -2.951 0.898 2.111

Double bond: C6=C7
Aromatic bonds: C2:C3, C2:C13, C3:C4, C4:C5, C5:C12, C12:C13

Angles: N1–C2–C3 121°, N1–C2–C13 121°, C3–C2–C13 118°, C2–C3–C4 121°, C3–C4–C5 121°, C4–C5–C6 121°, C4–C5–C12 118°, C6–C5–C12 121°, C5–C6–C7 128°, C5–C6–C10 122°, C7–C6–C10 109°, C6–C7–C8 113°, C7–C8–C9 102°, C8–C9–C10 104°, C6–C10–C9 104°, C6–C10–Cl11 110°, C9–C10–Cl11 110°, C5–C12–C13 121°, C2–C13–C12 121°

**N#Cc1ccc(COC(=O)/C=C/C(=O)O)cc1**

atom x y z
N1 5.215 0.453 -3.204
C2 4.294 0.699 -2.548
C3 3.151 1.007 -1.737
C4 2.088 1.728 -2.282
C5 0.990 2.027 -1.489
C6 0.940 1.614 -0.159
C7 -0.264 1.938 0.678
O8 -1.333 0.998 0.435
C9 -1.264 -0.142 1.141
O10 -0.402 -0.393 1.946
C11 -2.396 -1.034 0.798
C12 -2.524 -2.218 1.396
C13 -3.660 -3.103 1.051
O14 -4.520 -2.854 0.246
O15 -3.620 -4.245 1.760
C16 2.005 0.892 0.376
C17 3.112 0.590 -0.405
H18 2.130 2.049 -3.312
H19 0.166 2.590 -1.907
H20 -0.685 2.899 0.396
H21 -0.020 1.933 1.736
H22 -3.109 -0.703 0.056
H23 -1.811 -2.551 2.137
H24 -4.384 -4.767 1.483
H25 1.959 0.559 1.403
H26 3.941 0.033 0.005

Double bonds: C9=O10, C11=C12, C13=O14
Triple bond: N1#C2
Aromatic bonds: C3:C4, C3:C17, C4:C5, C5:C6, C6:C16, C16:C17

Angles: N1–C2–C3 180°, C2–C3–C4 120°, C2–C3–C17 120°, C4–C3–C17 120°, C3–C4–C5 119°, C4–C5–C6 121°, C5–C6–C7 120°, C5–C6–C16 120°, C7–C6–C16 121°, C6–C7–O8 111°, C7–O8–C9 115°, O8–C9–O10 124°, O8–C9–C11 111°, O10–C9–C11 125°, C9–C11–C12 120°, C11–C12–C13 120°, C12–C13–O14 125°, C12–C13–O15 111°, O14–C13–O15 123°, C6–C16–C17 120°, C3–C17–C16 120°

**C=C[C@@H](CF)O/C=C\B(O)O**

atom x y z
C1 -1.790 2.596 -0.113
C2 -1.345 1.466 -0.659
C3 -1.335 0.154 0.062
C4 -2.262 -0.833 -0.606
F5 -2.320 -1.999 0.131
O6 -0.033 -0.436 0.026
C7 0.904 0.176 0.805
C8 2.173 -0.246 0.845
B9 2.742 -1.449 0.026
O10 1.965 -2.231 -0.766
O11 4.068 -1.780 0.065
H12 -1.797 3.523 -0.666
H13 -2.163 2.619 0.903
H14 -0.963 1.454 -1.673
H15 -1.643 0.284 1.103
H16 -3.265 -0.414 -0.669
H17 -1.899 -1.078 -1.603
H18 0.535 1.018 1.379
H19 2.807 0.326 1.511
H20 1.048 -1.950 -0.731
H21 4.577 -1.201 0.631

Double bonds: C1=C2, C7=C8

Angles: C1–C2–C3 123°, C2–C3–C4 111°, C2–C3–O6 111°, C4–C3–O6 106°, C3–C4–F5 110°, C3–O6–C7 115°, O6–C7–C8 122°, C7–C8–B9 125°, C8–B9–O10 123°, C8–B9–O11 122°, O10–B9–O11 116°

**CP(C)CSC[Si](C)(C)C**

atom x y z
C1 3.390 -0.542 -1.053
P2 2.645 -0.454 0.621
C3 3.872 -1.459 1.553
C4 1.350 -1.754 0.413
S5 -0.057 -1.176 -0.564
C6 -0.823 -0.033 0.599
Si7 -2.209 0.945 -0.223
C8 -3.040 1.963 1.103
C9 -1.476 2.056 -1.529
C10 -3.431 -0.240 -0.987
H11 2.659 -0.195 -1.782
H12 4.259 0.113 -1.100
H13 3.695 -1.559 -1.306
H14 4.806 -0.905 1.641
H15 4.073 -2.413 1.064
H16 3.500 -1.647 2.560
H17 0.993 -2.083 1.392
H18 1.756 -2.622 -0.111
H19 -0.065 0.663 0.967
H20 -1.216 -0.593 1.452
H21 -3.849 2.560 0.681
H22 -3.467 1.329 1.882
H23 -2.335 2.648 1.577
H24 -0.955 1.471 -2.287
H25 -2.253 2.639 -2.026
H26 -0.759 2.753 -1.093
H27 -3.838 -0.921 -0.238
H28 -4.265 0.299 -1.440
H29 -2.960 -0.845 -1.762

Angles: C1–P2–C3 100°, C1–P2–C4 99°, C3–P2–C4 98°, P2–C4–S5 112°, C4–S5–C6 101°, S5–C6–Si7 111°, C6–Si7–C8 107°, C6–Si7–C9 109°, C6–Si7–C10 109°, C8–Si7–C9 110°, C8–Si7–C10 110°, C9–Si7–C10 110°

**COc1ccc(/N=C/C=C\OC(F)(F)F)cc1**

atom x y z
C1 5.180 1.595 -0.853
O2 4.194 1.600 0.162
C3 2.930 1.263 -0.208
C4 2.550 0.929 -1.505
C5 1.220 0.615 -1.769
C6 0.270 0.593 -0.755
N7 -1.051 0.247 -1.105
C8 -1.761 -0.386 -0.249
C9 -3.135 -0.728 -0.565
C10 -3.955 -1.376 0.263
O11 -3.518 -1.753 1.520
C12 -4.385 -2.491 2.244
F13 -4.693 -3.637 1.639
F14 -3.821 -2.757 3.402
F15 -5.532 -1.845 2.462
C16 0.662 0.951 0.542
C17 1.976 1.284 0.811
H18 4.943 2.317 -1.637
H19 5.287 0.604 -1.294
H20 6.108 1.879 -0.369
H21 3.265 0.922 -2.312
H22 0.909 0.367 -2.774
H23 -1.367 -0.703 0.718
H24 -3.514 -0.434 -1.532
H25 -4.977 -1.628 0.024
H26 -0.072 0.999 1.335
H27 2.285 1.575 1.805

Double bonds: N7=C8, C9=C10
Aromatic bonds: C3:C4, C3:C17, C4:C5, C5:C6, C6:C16, C16:C17

Angles: C1–O2–C3 117°, O2–C3–C4 125°, O2–C3–C17 116°, C4–C3–C17 120°, C3–C4–C5 119°, C4–C5–C6 121°, C5–C6–N7 118°, C5–C6–C16 119°, N7–C6–C16 124°, C6–N7–C8 118°, N7–C8–C9 120°, C8–C9–C10 124°, C9–C10–O11 120°, C10–O11–C12 116°, O11–C12–F13 112°, O11–C12–F14 108°, O11–C12–F15 112°, F13–C12–F14 109°, F13–C12–F15 107°, F14–C12–F15 109°, C6–C16–C17 121°, C3–C17–C16 120°

**O[C@@H](/C=C\Oc1ccccc1)C(F)(F)F**

atom x y z
O1 -1.990 -0.407 1.909
C2 -2.852 0.024 0.892
C3 -2.208 0.854 -0.184
C4 -0.948 0.742 -0.596
O5 -0.109 -0.222 -0.105
C6 1.249 0.006 -0.208
C7 2.052 -1.119 -0.351
C8 3.428 -0.961 -0.428
C9 3.996 0.308 -0.368
C10 3.179 1.421 -0.219
C11 1.797 1.278 -0.129
C12 -3.559 -1.180 0.273
F13 -4.428 -0.784 -0.668
F14 -2.694 -2.020 -0.299
F15 -4.244 -1.866 1.186
H16 -1.165 -0.683 1.495
H17 -3.639 0.606 1.373
H18 -2.824 1.585 -0.687
H19 -0.529 1.370 -1.370
H20 1.588 -2.094 -0.404
H21 4.057 -1.832 -0.542
H22 5.068 0.426 -0.432
H23 3.614 2.408 -0.158
H24 1.163 2.140 0.021

Double bond: C3=C4
Aromatic bonds: C6:C7, C6:C11, C7:C8, C8:C9, C9:C10, C10:C11

Angles: O1–C2–C3 115°, O1–C2–C12 110°, C3–C2–C12 110°, C2–C3–C4 126°, C3–C4–O5 122°, C4–O5–C6 117°, O5–C6–C7 116°, O5–C6–C11 122°, C7–C6–C11 121°, C6–C7–C8 119°, C7–C8–C9 120°, C8–C9–C10 120°, C9–C10–C11 121°, C6–C11–C10 119°, C2–C12–F13 111°, C2–C12–F14 112°, C2–C12–F15 111°, F13–C12–F14 108°, F13–C12–F15 107°, F14–C12–F15 108°